Bond dissociation enthalpies (computed, isolated molecules, 298.15 K, ±2 kJ/mol)

OCC1CN(Cc2ccc(C(F)F)cc2)C1

{"bond": "C-O", "radicals_formed": "hydroxyl radical ([OH]) + [CH2]C1CN(Cc2ccc(C(F)F)cc2)C1", "bond_dissociation_enthalpy_kj_per_mol": 395.7}
{"bond": "C-C", "radicals_formed": "[CH2]O + FC(F)c1ccc(CN2C[CH]C2)cc1", "bond_dissociation_enthalpy_kj_per_mol": 379.3}
{"bond": "C-N", "radicals_formed": "OCC1C[N]C1 + [CH2]c1ccc(C(F)F)cc1", "bond_dissociation_enthalpy_kj_per_mol": 295.5}
{"bond": "C-C", "radicals_formed": "[CH2]N1CC(CO)C1 + FC(F)c1cc[c]cc1", "bond_dissociation_enthalpy_kj_per_mol": 407.1}
{"bond": "C-C", "radicals_formed": "OCC1CN(Cc2cc[c]cc2)C1 + F[CH]F", "bond_dissociation_enthalpy_kj_per_mol": 443.4}
{"bond": "C-F", "radicals_formed": "OCC1CN(Cc2ccc([CH]F)cc2)C1 + fluorine atom ([F])", "bond_dissociation_enthalpy_kj_per_mol": 450.4}
{"bond": "O-H", "radicals_formed": "[O]CC1CN(Cc2ccc(C(F)F)cc2)C1 + hydrogen atom ([H])", "bond_dissociation_enthalpy_kj_per_mol": 444.7}
{"bond": "C-H", "radicals_formed": "O[CH]C1CN(Cc2ccc(C(F)F)cc2)C1 + hydrogen atom ([H])", "bond_dissociation_enthalpy_kj_per_mol": 388.9}
{"bond": "C-H", "radicals_formed": "OC[C]1CN(Cc2ccc(C(F)F)cc2)C1 + hydrogen atom ([H])", "bond_dissociation_enthalpy_kj_per_mol": 429.6}
{"bond": "C-H", "radicals_formed": "OCC1[CH]N(Cc2ccc(C(F)F)cc2)C1 + hydrogen atom ([H])", "bond_dissociation_enthalpy_kj_per_mol": 401.7}
{"bond": "C-H", "radicals_formed": "OCC1CN([CH]c2ccc(C(F)F)cc2)C1 + hydrogen atom ([H])", "bond_dissociation_enthalpy_kj_per_mol": 345.8}
{"bond": "C-H", "radicals_formed": "OCC1CN(Cc2[c]cc(C(F)F)cc2)C1 + hydrogen atom ([H])", "bond_dissociation_enthalpy_kj_per_mol": 472.9}
{"bond": "C-H", "radicals_formed": "OCC1CN(Cc2c[c]c(C(F)F)cc2)C1 + hydrogen atom ([H])", "bond_dissociation_enthalpy_kj_per_mol": 473.3}
{"bond": "C-H", "radicals_formed": "OCC1CN(Cc2ccc([C](F)F)cc2)C1 + hydrogen atom ([H])", "bond_dissociation_enthalpy_kj_per_mol": 391.5}

C#CC(N)(O)CNC(C)=O

{"bond": "C-C", "radicals_formed": "[C]#C + CC(=O)NC[C](N)O", "bond_dissociation_enthalpy_kj_per_mol": 484.2}
{"bond": "C-N", "radicals_formed": "C#C[C](O)CNC(C)=O + amino radical ([NH2])", "bond_dissociation_enthalpy_kj_per_mol": 315.0}
{"bond": "C-O", "radicals_formed": "C#C[C](N)CNC(C)=O + hydroxyl radical ([OH])", "bond_dissociation_enthalpy_kj_per_mol": 340.9}
{"bond": "C-C", "radicals_formed": "C#C[C](N)O + [CH2]NC(C)=O", "bond_dissociation_enthalpy_kj_per_mol": 299.4}
{"bond": "C-N", "radicals_formed": "C#CC([CH2])(N)O + CC([NH])=O", "bond_dissociation_enthalpy_kj_per_mol": 420.8}
{"bond": "C-N", "radicals_formed": "C#CC(N)(O)C[NH] + acetyl radical (C[C]=O)", "bond_dissociation_enthalpy_kj_per_mol": 413.2}
{"bond": "C-C", "radicals_formed": "C#CC(N)(O)CN[C]=O + methyl radical ([CH3])", "bond_dissociation_enthalpy_kj_per_mol": 374.6}
{"bond": "C-H", "radicals_formed": "[C]#CC(N)(O)CNC(C)=O + hydrogen atom ([H])", "bond_dissociation_enthalpy_kj_per_mol": 555.2}
{"bond": "N-H", "radicals_formed": "C#CC([NH])(O)CNC(C)=O + hydrogen atom ([H])", "bond_dissociation_enthalpy_kj_per_mol": 431.3}
{"bond": "O-H", "radicals_formed": "C#CC(N)([O])CNC(C)=O + hydrogen atom ([H])", "bond_dissociation_enthalpy_kj_per_mol": 452.8}
{"bond": "C-H", "radicals_formed": "C#CC(N)(O)[CH]NC(C)=O + hydrogen atom ([H])", "bond_dissociation_enthalpy_kj_per_mol": 403.8}
{"bond": "N-H", "radicals_formed": "C#CC(N)(O)C[N]C(C)=O + hydrogen atom ([H])", "bond_dissociation_enthalpy_kj_per_mol": 456.5}
{"bond": "C-H", "radicals_formed": "C#CC(N)(O)CNC([CH2])=O + hydrogen atom ([H])", "bond_dissociation_enthalpy_kj_per_mol": 412.5}